Calculated positions (bohr), relaxed molecules. Atoms in the order of the SMILES, hydrogens last

{"atoms": ["C", "O", "C", "C", "C", "Si", "O", "N", "H", "H", "H", "H", "H", "H", "H"],
 "positions": [[5.354, -1.429, -2.222], [2.855, -0.676, -2.922], [1.286, -0.32, -0.984], [-1.281, 0.432, -1.246], [-2.125, 0.554, 1.173], [-5.257, 1.382, 2.564], [-0.223, -0.071, 2.771], [1.951, -0.627, 1.377], [6.232, 0.013, -1.048], [6.376, -1.647, -3.983], [5.301, -3.204, -1.186], [-2.296, 0.806, -2.965], [-6.934, 1.994, 0.429], [-4.985, 3.579, 4.249], [-6.254, -0.785, 3.994]]}

SMILES: COc1cc([SiH3])on1

{"atoms": ["N", "C", "C", "N", "C", "O", "C", "C", "C", "C", "N", "C", "C", "H", "H", "H", "H", "H", "H", "H", "H", "H"],
 "positions": [[6.2, -2.919, -0.168], [5.065, -1.148, -0.752], [3.502, 1.039, -1.457], [1.284, 0.25, -2.841], [0.897, 1.187, -5.21], [2.266, 2.69, -6.261], [-0.378, -1.612, -1.714], [-1.443, -0.734, 0.778], [-2.713, 1.562, 0.982], [-3.645, 2.291, 3.322], [-3.396, 0.912, 5.426], [-2.173, -1.28, 5.21], [-1.164, -2.174, 2.952], [2.976, 2.039, 0.268], [4.571, 2.308, -2.669], [-0.834, 0.432, -6.074], [-1.903, -1.962, -3.056], [0.639, -3.387, -1.442], [-2.967, 2.773, -0.647], [-4.642, 4.065, 3.527], [-1.977, -2.373, 6.926], [-0.166, -3.958, 2.904]]}

SMILES: N#CCN(C=O)Cc1ccncc1

{"atoms": ["C", "C", "C", "N", "C", "C", "C", "F", "C", "C", "C", "C", "N", "O", "O", "C", "C", "H", "H", "H", "H", "H", "H", "H", "H", "H", "H", "H", "H", "H"],
 "positions": [[0.052, -5.984, -2.41], [0.177, -4.201, -0.64], [-0.773, -1.549, -1.009], [-2.586, -0.895, 0.962], [-4.759, -2.342, 1.164], [-6.893, -1.584, 2.305], [-7.147, 0.955, 3.488], [-6.521, 2.882, 1.766], [1.424, 0.277, -0.915], [2.464, 1.199, -3.152], [4.535, 2.806, -3.109], [5.545, 3.47, -0.786], [7.74, 5.167, -0.718], [8.594, 5.731, 1.352], [8.582, 5.908, -2.737], [4.553, 2.596, 1.475], [2.482, 0.989, 1.395], [0.803, -7.854, -2.093], [-0.803, -5.608, -4.23], [1.027, -4.589, 1.184], [-1.624, -1.426, -2.896], [-2.929, 0.982, 1.046], [-4.618, -4.221, 0.371], [-8.473, -2.871, 2.385], [-5.855, 1.196, 5.079], [-9.069, 1.314, 4.117], [1.644, 0.657, -4.944], [5.36, 3.544, -4.819], [5.4, 3.169, 3.238], [1.669, 0.287, 3.132]]}

SMILES: C=C[C@@H](N/C=C\CF)c1ccc([N+](=O)[O-])cc1

{"atoms": ["C", "O", "C", "C", "C", "S", "H", "H", "H", "H", "H", "H", "H", "H"],
 "positions": [[-0.443, -2.974, -2.846], [-1.979, -1.513, -1.214], [-0.611, -0.601, 0.823], [-1.543, 1.771, 1.991], [0.876, 1.803, 0.465], [3.86, 2.012, 1.99], [-1.639, -3.614, -4.384], [1.113, -1.844, -3.599], [0.338, -4.61, -1.856], [0.21, -2.032, 2.04], [-1.393, 1.972, 4.014], [-3.169, 2.631, 1.11], [0.754, 2.626, -1.399], [3.622, 4.371, 2.87]]}

SMILES: CO[C@@H]1C[C@H]1S

{"atoms": ["C", "P", "C", "C", "O", "C", "C", "O", "C", "Cl", "H", "H", "H", "H", "H", "H", "H", "H", "H", "H"],
 "positions": [[5.103, 1.913, -1.634], [2.336, 3.196, 0.018], [0.209, 3.777, -2.654], [1.059, 0.213, 1.199], [2.726, -1.09, 2.545], [-1.387, -0.572, 0.902], [-2.225, -2.854, 2.09], [-0.828, -4.204, 3.402], [-4.945, -3.738, 1.894], [-6.728, -2.367, -0.599], [4.576, 0.502, -3.037], [6.367, 1.061, -0.255], [6.093, 3.461, -2.559], [-1.623, 4.421, -1.981], [-0.036, 2.112, -3.838], [1.027, 5.295, -3.78], [1.807, -2.586, 3.214], [-2.683, 0.517, -0.221], [-4.943, -5.773, 1.638], [-5.899, -3.286, 3.659]]}

SMILES: CP(C)/C(O)=C/C(=O)CCl

{"atoms": ["C", "C", "O", "C", "C", "O", "C", "C", "O", "H", "H", "H", "H", "H", "H", "H", "H"],
 "positions": [[1.643, 0.05, -4.566], [1.557, -1.73, -2.398], [2.372, -4.047, -3.088], [0.804, -1.251, -0.006], [-0.105, 1.176, 0.954], [-0.354, 3.107, -0.28], [-0.854, 1.221, 3.731], [-3.643, 1.798, 3.948], [-5.076, 0.591, 5.245], [0.915, 1.887, -4.04], [0.547, -0.745, -6.116], [3.591, 0.214, -5.211], [2.291, -5.168, -1.658], [0.876, -2.787, 1.345], [0.17, 2.788, 4.597], [-0.444, -0.522, 4.737], [-4.295, 3.417, 2.812]]}

SMILES: C/C(O)=C\C(=O)CC=O